Calculated positions (Å), relaxed molecules. Atoms in the order of the SMILES, hydrogens last

**C=C(C)[C@@H](N)CC(=O)OC**

Positions:
C1 0.000 -1.889 2.491
C2 0.672 -1.202 1.564
C3 2.050 -1.595 1.118
C4 0.055 0.020 0.928
N5 0.918 1.181 1.161
C6 -0.105 -0.178 -0.575
C7 -0.881 0.930 -1.232
O8 -1.263 1.941 -0.695
O9 -1.104 0.660 -2.527
C10 -1.818 1.681 -3.233
H11 -0.991 -1.586 2.802
H12 0.425 -2.768 2.956
H13 2.734 -0.752 1.204
H14 2.050 -1.901 0.071
H15 2.427 -2.425 1.713
H16 -0.945 0.152 1.357
H17 0.436 2.010 0.831
H18 1.056 1.300 2.157
H19 -0.614 -1.119 -0.788
H20 0.873 -0.224 -1.055
H21 -1.264 2.615 -3.209
H22 -2.797 1.835 -2.787
H23 -1.913 1.318 -4.250

Double bonds: C1=C2, C7=O8

C4 [C@@H]: H16, N5, C6 clockwise seen from C2

**O=C(O)C/C(O)=C\c1ccc([N+](=O)[O-])cc1**

Positions:
O1 -1.424 1.980 -3.770
C2 -0.456 1.552 -3.185
O3 0.765 2.068 -3.344
C4 -0.457 0.372 -2.249
C5 -1.722 0.258 -1.440
O6 -2.886 0.444 -2.109
C7 -1.773 -0.030 -0.130
C8 -0.643 -0.348 0.747
C9 -0.621 0.182 2.045
C10 0.420 -0.089 2.916
C11 1.450 -0.911 2.484
N12 2.557 -1.204 3.398
O13 2.518 -0.708 4.515
O14 3.455 -1.926 2.989
C15 1.456 -1.478 1.220
C16 0.403 -1.197 0.361
H17 0.687 2.787 -3.985
H18 0.415 0.426 -1.606
H19 -0.345 -0.510 -2.887
H20 -2.704 0.984 -2.893
H21 -2.755 0.003 0.325
H22 -1.430 0.825 2.363
H23 0.451 0.326 3.912
H24 2.262 -2.134 0.933
H25 0.375 -1.674 -0.608

Double bonds: O1=C2, C5=C7, N12=O13
Aromatic bonds: C8:C9, C8:C16, C9:C10, C10:C11, C11:C15, C15:C16

C5=C7 E: O6 and C8 on opposite sides

**Fc1ccc([C@@H]2CCC=C[C@@H]2CCl)cc1**

Positions:
F1 -0.357 -2.954 -4.214
C2 -0.394 -2.134 -3.151
C3 -1.305 -2.389 -2.141
C4 -1.334 -1.533 -1.048
C5 -0.470 -0.439 -0.953
C6 -0.520 0.429 0.283
C7 0.083 1.820 0.114
C8 -0.276 2.691 1.312
C9 -0.070 1.963 2.608
C10 0.108 0.643 2.698
C11 0.098 -0.280 1.511
C12 1.490 -0.826 1.210
Cl13 2.121 -1.777 2.588
C14 0.430 -0.218 -1.994
C15 0.473 -1.061 -3.102
H16 -1.971 -3.235 -2.220
H17 -2.045 -1.718 -0.253
H18 -1.578 0.570 0.532
H19 -0.281 2.275 -0.808
H20 1.170 1.753 0.030
H21 -1.320 3.009 1.239
H22 0.319 3.606 1.306
H23 -0.073 2.555 3.515
H24 0.271 0.191 3.667
H25 -0.528 -1.145 1.749
H26 1.476 -1.498 0.358
H27 2.207 -0.028 1.035
H28 1.109 0.623 -1.955
H29 1.167 -0.895 -3.913

Double bond: C9=C10
Aromatic bonds: C2:C3, C2:C15, C3:C4, C4:C5, C5:C14, C14:C15

**C#C[C@@H](CC(=C)C)N=O**

Positions:
C1 -2.101 2.320 -1.998
C2 -1.308 1.774 -1.274
C3 -0.335 1.109 -0.419
C4 -0.502 -0.418 -0.444
C5 0.456 -1.128 0.471
C6 1.401 -1.933 -0.018
C7 0.294 -0.888 1.943
N8 1.040 1.399 -0.977
O9 1.790 1.844 -0.150
H10 -2.803 2.804 -2.630
H11 -0.373 1.504 0.597
H12 -0.373 -0.757 -1.472
H13 -1.533 -0.630 -0.153
H14 1.510 -2.087 -1.083
H15 2.088 -2.452 0.635
H16 0.970 -1.516 2.517
H17 0.505 0.152 2.199
H18 -0.729 -1.097 2.259

Double bonds: C5=C6, N8=O9
Triple bond: C1#C2

C3 [C@@H]: H11, C4, N8 clockwise seen from C2

**C=CC(C=C)N/C=C\[Si](C)(C)C**

Positions:
C1 -0.793 -3.992 0.549
C2 -0.444 -3.018 1.388
C3 0.728 -2.088 1.200
C4 1.675 -2.550 0.123
C5 1.992 -1.850 -0.964
N6 0.209 -0.745 1.023
C7 1.037 0.343 1.212
C8 0.863 1.581 0.710
Si9 -0.503 2.152 -0.404
C10 -0.542 1.159 -1.997
C11 -2.166 1.975 0.438
C12 -0.200 3.946 -0.823
H13 -0.223 -4.203 -0.344
H14 -1.665 -4.600 0.741
H15 -1.045 -2.818 2.267
H16 1.285 -2.076 2.144
H17 2.122 -3.525 0.284
H18 1.580 -0.867 -1.147
H19 2.689 -2.243 -1.691
H20 -0.467 -0.664 0.278
H21 1.871 0.120 1.871
H22 1.600 2.308 1.036
H23 -1.335 1.525 -2.651
H24 0.404 1.249 -2.534
H25 -0.726 0.095 -1.833
H26 -2.975 2.302 -0.217
H27 -2.202 2.576 1.347
H28 -2.364 0.941 0.724
H29 0.763 4.075 -1.319
H30 -0.197 4.562 0.077
H31 -0.974 4.330 -1.489

Double bonds: C1=C2, C4=C5, C7=C8

C7=C8 Z: N6 and Si9 on the same side

**N/C=C/C=N/C1CC1**

Positions:
N1 3.443 2.294 -0.385
C2 2.316 1.722 0.171
C3 1.459 0.901 -0.460
C4 0.354 0.290 0.241
N5 -0.477 -0.487 -0.342
C6 -1.529 -1.019 0.452
C7 -2.848 -1.229 -0.238
C8 -1.990 -2.409 0.114
H9 3.477 2.300 -1.391
H10 3.742 3.161 0.022
H11 2.181 1.935 1.225
H12 1.571 0.671 -1.512
H13 0.254 0.531 1.307
H14 -1.554 -0.724 1.498
H15 -3.746 -1.059 0.336
H16 -2.889 -0.936 -1.275
H17 -2.302 -3.045 0.928
H18 -1.461 -2.896 -0.690

Double bonds: C2=C3, C4=N5

C2=C3 E: N1 and C4 on opposite sides
C4=N5 E: C3 and C6 on opposite sides